Enthalpies of isomers (calculated, isolated molecules, 298.15 K, ±0.3 kcal/mol)

C15H18ClNO2S2:

isomer	relative enthalpy (kcal/mol)
CS/C=C\[C@]12CCC[C@]1(S(=O)(=O)c1ncccc1Cl)CC2	33.6
CS/C=C/[C@]12CCC[C@]1(S(=O)(=O)c1ncccc1Cl)CC2	33.3
CS/C=C\[C@]12CCC[C@@]1(S(=O)(=O)c1ncccc1Cl)CC2	2.6
CS/C=C/[C@]12CCC[C@@]1(S(=O)(=O)c1ncccc1Cl)CC2	0.0

C9H14F3N3O3:

isomer	relative enthalpy (kcal/mol)
CN(O)[C@]1(OC(F)(F)F)[C@H](/C=N\O)[C@H]2CCN[C@H]21	5.3
CN(O)[C@]1(OC(F)(F)F)[C@H]2NCC[C@H]2[C@H]1/C=N/O	4.9
CN(O)[C@]1(OC(F)(F)F)[C@H]2NCC[C@H]2[C@H]1/C=N\O	3.7
CN(O)[C@]1(OC(F)(F)F)[C@@H](/C=N/O)[C@@H]2CCN[C@@H]21	0.0